**Conformers, calculated (isolated molecules, atoms numbered as in the SMILES, hydrogens last, ±0.1 kcal/mol)**

**C[C@H](CCF)OC(=O)Cc1ccc(N)cc1**

| conformer | shape | energy above the lowest (kcal/mol) |
| --- | --- | --- |
| 1 | C1-C2-C3-C4 176°; C2-C3-C4-F5 -66°; C1-C2-O6-C7 -85°; C2-O6-C7-O8 5°; O6-C7-C9-C10 74° | 0.00 |
| 2 | C1-C2-C3-C4 178°; C2-C3-C4-F5 -177°; C1-C2-O6-C7 -96°; C2-O6-C7-O8 8°; O6-C7-C9-C10 66° | 0.34 |
| 3 | C1-C2-C3-C4 177°; C2-C3-C4-F5 -64°; C1-C2-O6-C7 -79°; C2-O6-C7-O8 -3°; O6-C7-C9-C10 -84° | 0.59 |
| 4 | C1-C2-C3-C4 178°; C2-C3-C4-F5 -177°; C1-C2-O6-C7 -79°; C2-O6-C7-O8 -6°; O6-C7-C9-C10 -78° | 1.13 |
| 5 | C1-C2-C3-C4 -59°; C2-C3-C4-F5 75°; C1-C2-O6-C7 -152°; C2-O6-C7-O8 -3°; O6-C7-C9-C10 -75° | 1.72 |

**NC(=O)[C@H]1CSC[C@H]2CCCC[C@H]21**

| conformer | shape | energy above the lowest (kcal/mol) |
| --- | --- | --- |
| 1 | H14-N1-C2-O3 8°; N1-C2-C4-C5 167°; C2 on C4 equatorial; C9 on C8 equatorial; C12 on C13 axial; C7 on C8 axial; C4 on C13 equatorial | 0.00 |
| 2 | H14-N1-C2-O3 175°; N1-C2-C4-C5 -3°; C2 on C4 equatorial; C9 on C8 equatorial; C12 on C13 axial; C7 on C8 axial; C4 on C13 equatorial | 0.76 |
| 3 | H14-N1-C2-O3 1°; N1-C2-C4-C5 -38°; C2 on C4 axial; C9 on C8 axial; C12 on C13 equatorial; C7 on C8 equatorial; C4 on C13 axial | 2.47 |
| 4 | H14-N1-C2-O3 9°; N1-C2-C4-C5 -35° | 5.15 |
| 5 | H14-N1-C2-O3 -173°; N1-C2-C4-C5 130° | 7.05 |

**NC(=O)[C@H]1CSC[C@H]2CCCC[C@@H]21**

| conformer | shape | energy above the lowest (kcal/mol) |
| --- | --- | --- |
| 1 | H14-N1-C2-O3 -175°; N1-C2-C4-C5 110°; C2 on C4 equatorial; C9 on C8 equatorial; C12 on C13 equatorial; C7 on C8 equatorial; C4 on C13 equatorial | 0.00 |
| 2 | H14-N1-C2-O3 7°; N1-C2-C4-C5 -66°; C2 on C4 equatorial; C9 on C8 equatorial; C12 on C13 equatorial; C7 on C8 equatorial; C4 on C13 equatorial | 1.95 |
| 3 | H14-N1-C2-O3 -180°; N1-C2-C4-C5 -53° | 4.94 |
| 4 | H14-N1-C2-O3 -3°; N1-C2-C4-C5 108° | 6.20 |

**NC(=O)[C@H]1CSC[C@@H]2CCCC[C@@H]21**

| conformer | shape | energy above the lowest (kcal/mol) |
| --- | --- | --- |
| 1 | H14-N1-C2-O3 179°; N1-C2-C4-C5 115°; C2 on C4 equatorial; C9 on C8 axial; C12 on C13 equatorial; C7 on C8 equatorial; C4 on C13 axial | 0.00 |
| 2 | H14-N1-C2-O3 170°; N1-C2-C4-C5 -61°; C2 on C4 equatorial; C9 on C8 axial; C12 on C13 equatorial; C7 on C8 equatorial; C4 on C13 axial | 1.59 |
| 3 | H14-N1-C2-O3 5°; N1-C2-C4-C5 96° | 4.32 |

**CC(=O)CC[C@H](Cl)OC(C)=O**

| conformer | shape | energy above the lowest (kcal/mol) |
| --- | --- | --- |
| 1 | C1-C2-C4-C5 175°; C2-C4-C5-C6 -68°; C4-C5-C6-Cl7 -62°; C5-C6-O8-C9 -158°; C6-O8-C9-C10 -178° | 0.00 |
| 2 | C1-C2-C4-C5 -163°; C2-C4-C5-C6 66°; C4-C5-C6-Cl7 -176°; C5-C6-O8-C9 -105°; C6-O8-C9-C10 -174° | 0.43 |
| 3 | C1-C2-C4-C5 -162°; C2-C4-C5-C6 80°; C4-C5-C6-Cl7 64°; C5-C6-O8-C9 -88°; C6-O8-C9-C10 174° | 0.50 |
| 4 | C1-C2-C4-C5 178°; C2-C4-C5-C6 178°; C4-C5-C6-Cl7 63°; C5-C6-O8-C9 -155°; C6-O8-C9-C10 -176° | 0.52 |
| 5 | C1-C2-C4-C5 162°; C2-C4-C5-C6 -79°; C4-C5-C6-Cl7 -166°; C5-C6-O8-C9 -96°; C6-O8-C9-C10 178° | 0.95 |

**C1C[C@H]2CCN[C@]23CC[C@H]3C1**

| conformer | shape | energy above the lowest (kcal/mol) |
| --- | --- | --- |
| 1 | C4 on C3 equatorial; N6 on C7 axial; C8 on C7 equatorial; C9 on C10 equatorial | 0.00 |
| 2 | differs in other angles | 1.84 |